Geometry and vibrations (computed, gas phase, Å, at the energy minimum)

O=C(Cc1ccc(Cl)cc1)[C@@H](O)c1ccccc1, C15H13ClO2:

31
O=C(Cc1ccc(Cl)cc1)[C@@H](O)c1ccccc1 C15H13ClO2
H -0.738 2.045 -0.573
O 2.920 -1.120 -0.933
Cl -0.404 2.229 4.250
H 2.107 -2.853 -1.428
O 1.191 -2.887 -1.739
H -1.565 2.611 1.688
C 0.780 -1.555 -1.853
H -1.475 -0.350 -2.789
H 2.029 1.046 3.396
H 0.873 1.135 -2.001
C -0.518 -1.300 -1.123
H 2.555 1.355 -1.479
C 1.434 1.265 2.522
C -0.596 2.153 1.558
C 0.186 1.857 2.664
H 0.165 -2.217 0.690
C -2.737 -0.349 -1.048
C 1.123 1.234 0.123
H -1.904 -1.701 1.945
H 0.640 -1.285 -2.909
C -2.856 -0.727 0.283
C 1.877 -0.636 -1.318
C 1.615 0.851 -1.256
C -0.120 1.837 0.290
H -3.762 -0.504 0.830
H -3.551 0.160 -1.543
C -1.568 -0.637 -1.749
C 1.897 0.957 1.249
C -1.811 -1.403 0.910
C -0.649 -1.690 0.210
H 2.861 0.480 1.131

Harmonic vibrations (cm^-1): 18, 37, 54, 64, 81, 94, 143, 200, 212, 253, 303, 320, 354, 360, 386, 408, 416, 426, 466, 497, 519, 566, 624, 639, 642, 668, 693, 710, 731, 767, 814, 829, 843, 858, 870, 907, 939, 957, 964, 985, 988, 1007, 1018, 1036, 1048, 1088, 1099, 1120, 1127, 1151, 1174, 1196, 1200, 1214, 1218, 1227, 1266, 1298, 1316, 1322, 1346, 1351, 1374, 1428, 1442, 1477, 1489, 1530, 1531, 1622, 1635, 1645, 1652, 1759, 2980, 3060, 3118, 3165, 3182, 3187, 3188, 3189, 3198, 3208, 3212, 3213, 3697
Zero-point energy: 152.4 kcal/mol
Entropy at 298.15 K (vibrations below 60 cm^-1 counted as 60): 528.5 J/(mol K)
Rotational constants (GHz): 0.588, 0.292, 0.232

C#C[C@@H](C=C)S/C=C/S, C7H8S2:

17
C#C[C@@H](C=C)S/C=C/S C7H8S2
H 0.455 3.798 -3.085
H 1.668 0.563 1.771
H 0.866 -2.221 0.744
S -1.019 -0.473 -0.960
H -3.260 -2.748 2.335
C 0.751 -1.182 1.028
H -0.658 0.408 1.245
C -0.085 1.707 -2.231
C -2.508 -2.133 1.907
H -1.112 1.936 -2.484
C -1.655 -1.427 1.433
C 1.781 -0.476 1.490
H 2.758 -0.922 1.603
S 1.170 2.673 -2.988
H 1.244 0.436 -1.185
C -0.615 -0.600 0.832
C 0.219 0.660 -1.456

Harmonic vibrations (cm^-1): 41, 58, 91, 99, 150, 166, 190, 234, 259, 320, 358, 380, 457, 496, 650, 656, 660, 766, 785, 821, 832, 918, 942, 956, 978, 1013, 1033, 1138, 1205, 1218, 1297, 1301, 1320, 1457, 1605, 1685, 2176, 2712, 3070, 3146, 3157, 3178, 3185, 3242, 3463
Zero-point energy: 77.0 kcal/mol
Entropy at 298.15 K (vibrations below 60 cm^-1 counted as 60): 445.4 J/(mol K)
Rotational constants (GHz): 2.372, 0.522, 0.445

C=C(C)/C=C/Cc1ccc(C#N)cc1, C13H13N:

27
C=C(C)/C=C/Cc1ccc(C#N)cc1 C13H13N
H 1.279 -2.494 -0.117
C 1.742 -3.384 2.291
H 1.826 0.550 -1.659
C 1.808 -1.013 3.021
H -1.469 -0.724 -0.382
C 1.289 -0.421 0.165
C -0.275 0.744 -1.393
H 0.632 2.394 -2.417
H 1.393 0.400 0.865
C -2.655 0.945 -1.002
H 0.912 -0.394 3.080
H 1.932 -3.708 3.305
N -4.859 3.537 -1.850
H 2.642 -0.353 2.779
C 1.652 -2.082 1.981
C 1.005 -0.047 -1.258
C 1.393 -1.684 0.599
H 0.940 -0.953 -1.863
H -1.470 3.678 -2.630
H -3.579 0.548 -0.608
H 1.989 -1.453 3.998
C -1.472 0.235 -0.883
C -0.288 1.988 -2.020
H 1.628 -4.147 1.534
C -1.466 2.713 -2.145
C -3.873 2.935 -1.755
C -2.654 2.191 -1.635

Harmonic vibrations (cm^-1): 17, 32, 44, 100, 138, 171, 183, 212, 224, 269, 297, 380, 407, 418, 442, 477, 510, 544, 549, 585, 656, 693, 715, 750, 825, 828, 848, 856, 881, 911, 938, 975, 992, 994, 1004, 1040, 1042, 1068, 1102, 1127, 1195, 1198, 1218, 1229, 1285, 1320, 1327, 1334, 1355, 1360, 1416, 1443, 1450, 1481, 1490, 1506, 1546, 1612, 1659, 1663, 1704, 2280, 3033, 3036, 3078, 3098, 3133, 3136, 3146, 3158, 3182, 3185, 3208, 3209, 3237
Zero-point energy: 138.9 kcal/mol
Entropy at 298.15 K (vibrations below 60 cm^-1 counted as 60): 482.8 J/(mol K)
Rotational constants (GHz): 1.796, 0.255, 0.240

CC(=O)OCN(C)N=O, C4H8N2O3:

17
CC(=O)OCN(C)N=O C4H8N2O3
H -2.109 -2.662 -1.075
N 0.964 1.212 0.407
O 0.205 -1.032 0.560
H 0.384 1.657 -1.558
H 1.177 -0.023 2.008
N 2.300 1.282 0.383
C 0.171 1.977 -0.538
H -0.897 -3.330 0.050
O 2.742 2.063 -0.440
H -0.875 1.813 -0.307
H 0.431 3.030 -0.456
C 0.429 0.202 1.257
H -0.368 -2.586 -1.450
C -1.116 -2.536 -0.661
C -1.025 -1.209 0.025
H -0.506 0.537 1.694
O -1.907 -0.394 0.101

Harmonic vibrations (cm^-1): 42, 53, 75, 105, 136, 178, 253, 321, 366, 397, 424, 518, 606, 657, 749, 854, 871, 983, 1033, 1059, 1074, 1076, 1144, 1260, 1265, 1358, 1394, 1406, 1436, 1452, 1480, 1482, 1487, 1488, 1519, 1538, 1804, 3056, 3068, 3116, 3128, 3144, 3184, 3185, 3190
Zero-point energy: 83.5 kcal/mol
Entropy at 298.15 K (vibrations below 60 cm^-1 counted as 60): 417.8 J/(mol K)
Rotational constants (GHz): 3.627, 0.897, 0.838

CN(C)c1coc(C(C)(C)C)n1, C9H16N2O:

28
CN(C)c1coc(C(C)(C)C)n1 C9H16N2O
C -3.391 1.157 1.468
H -3.971 0.445 0.864
N -0.089 0.660 -0.055
H 1.334 -2.971 -0.707
H 2.671 -2.444 -1.737
C 0.522 -0.477 0.046
H -1.997 -1.340 1.747
H -2.929 1.860 -1.127
H 3.797 -1.406 0.262
H -1.378 2.642 -0.762
H 3.354 -0.021 -1.794
N -2.155 1.544 0.826
H 2.950 -0.201 1.240
C -1.310 -0.771 1.153
C 1.855 -0.869 -0.513
C 2.375 0.255 -1.401
H -3.174 0.699 2.433
H 1.009 -2.012 -2.156
H 2.469 1.184 -0.841
O -0.143 -1.400 0.771
C -2.346 2.374 -0.352
H -3.996 2.044 1.638
H 1.701 0.436 -2.236
H 2.457 -1.898 1.306
C 1.703 -2.156 -1.327
C -1.268 0.494 0.661
H -2.874 3.279 -0.059
C 2.823 -1.109 0.651

Harmonic vibrations (cm^-1): 23, 66, 121, 134, 171, 217, 227, 233, 257, 273, 276, 287, 328, 340, 383, 386, 440, 456, 550, 586, 650, 659, 709, 773, 850, 942, 954, 962, 970, 973, 1029, 1055, 1056, 1083, 1123, 1129, 1175, 1187, 1229, 1249, 1251, 1269, 1312, 1376, 1396, 1399, 1407, 1432, 1444, 1469, 1483, 1492, 1494, 1495, 1504, 1506, 1509, 1510, 1522, 1525, 1617, 1657, 2965, 2976, 3033, 3036, 3043, 3081, 3097, 3111, 3113, 3121, 3122, 3126, 3131, 3133, 3164, 3311
Zero-point energy: 153.2 kcal/mol
Entropy at 298.15 K (vibrations below 60 cm^-1 counted as 60): 465.7 J/(mol K)
Rotational constants (GHz): 2.078, 0.534, 0.474